# Conformers (computed, gas phase, atoms numbered as in the SMILES, hydrogens last, machine-learned potential, ±0.4 kJ/mol)

## CO/C(CC(C)=O)=N/Cc1ccc([N+](=O)[O-])cc1

conformer: shape, relative energy (kJ/mol)
- 1: C1-O2-C3-C4 -178°; O2-C3-C4-C5 109°; C3-C4-C5-C6 -47°; C3-N8-C9-C10 105°; N8-C9-C10-C11 -134°, 0.0
- 2: C1-O2-C3-C4 178°; O2-C3-C4-C5 -98°; C3-C4-C5-C6 62°; C3-N8-C9-C10 84°; N8-C9-C10-C11 -136°, 4.8
- 3: C1-O2-C3-C4 177°; O2-C3-C4-C5 -99°; C3-C4-C5-C6 72°; C3-N8-C9-C10 -142°; N8-C9-C10-C11 158°, 4.9
- 4: C1-O2-C3-C4 179°; O2-C3-C4-C5 -95°; C3-C4-C5-C6 73°; C3-N8-C9-C10 -173°; N8-C9-C10-C11 -14°, 5.0
- 5: C1-O2-C3-C4 176°; O2-C3-C4-C5 -93°; C3-C4-C5-C6 163°; C3-N8-C9-C10 84°; N8-C9-C10-C11 22°, 6.9

## CO/C(CC(C)=O)=N\Cc1ccc([N+](=O)[O-])cc1

- 1: C1-O2-C3-C4 10°; O2-C3-C4-C5 82°; C3-C4-C5-C6 79°; C3-N8-C9-C10 179°; N8-C9-C10-C11 169°, 0.0
- 2: C1-O2-C3-C4 17°; O2-C3-C4-C5 76°; C3-C4-C5-C6 74°; C3-N8-C9-C10 -86°; N8-C9-C10-C11 107°, 0.4
- 3: C1-O2-C3-C4 13°; O2-C3-C4-C5 74°; C3-C4-C5-C6 54°; C3-N8-C9-C10 176°; N8-C9-C10-C11 173°, 1.7
- 4: C1-O2-C3-C4 11°; O2-C3-C4-C5 82°; C3-C4-C5-C6 81°; C3-N8-C9-C10 79°; N8-C9-C10-C11 -118°, 2.5
- 5: C1-O2-C3-C4 -1°; O2-C3-C4-C5 82°; C3-C4-C5-C6 158°; C3-N8-C9-C10 -179°; N8-C9-C10-C11 172°, 2.8

## CO/C(CC(C)C)=N/CBr

- 1: C1-O2-C3-C4 179°; O2-C3-C4-C5 -62°; C3-C4-C5-C6 178°; C3-N8-C9-Br10 78°, 0.0
- 2: C1-O2-C3-C4 177°; O2-C3-C4-C5 -103°; C3-C4-C5-C6 178°; C3-N8-C9-Br10 -105°, 1.8
- 3: C1-O2-C3-C4 -179°; O2-C3-C4-C5 80°; C3-C4-C5-C6 -61°; C3-N8-C9-Br10 -83°, 5.8
- 4: C1-O2-C3-C4 180°; O2-C3-C4-C5 52°; C3-C4-C5-C6 -79°; C3-N8-C9-Br10 83°, 9.1
- 5: C1-O2-C3-C4 -178°; O2-C3-C4-C5 70°; C3-C4-C5-C6 62°; C3-N8-C9-Br10 179°, 10.8

## CO/C(CC(C)C)=N\CCl

- 1: C1-O2-C3-C4 1°; O2-C3-C4-C5 170°; C3-C4-C5-C6 -71°; C3-N8-C9-Cl10 77°, 0.0
- 2: C1-O2-C3-C4 18°; O2-C3-C4-C5 78°; C3-C4-C5-C6 -170°; C3-N8-C9-Cl10 -80°, 0.0
- 3: C1-O2-C3-C4 25°; O2-C3-C4-C5 73°; C3-C4-C5-C6 67°; C3-N8-C9-Cl10 76°, 1.2
- 4: C1-O2-C3-C4 20°; O2-C3-C4-C5 75°; C3-C4-C5-C6 -172°; C3-N8-C9-Cl10 175°, 3.4
- 5: C1-O2-C3-C4 6°; O2-C3-C4-C5 107°; C3-C4-C5-C6 173°; C3-N8-C9-Cl10 180°, 6.0

## CO/C(CC(C)C)=N/CS

- 1: C1-O2-C3-C4 179°; O2-C3-C4-C5 -68°; C3-C4-C5-C6 175°; C3-N8-C9-S10 82°; N8-C9-S10-H25 58°, 0.0
- 2: C1-O2-C3-C4 -180°; O2-C3-C4-C5 48°; C3-C4-C5-C6 58°; C3-N8-C9-S10 85°; N8-C9-S10-H25 56°, 1.1
- 3: C1-O2-C3-C4 178°; O2-C3-C4-C5 -95°; C3-C4-C5-C6 62°; C3-N8-C9-S10 87°; N8-C9-S10-H25 56°, 1.3
- 4: C1-O2-C3-C4 -178°; O2-C3-C4-C5 95°; C3-C4-C5-C6 177°; C3-N8-C9-S10 -100°; N8-C9-S10-H25 68°, 4.4
- 5: C1-O2-C3-C4 -180°; O2-C3-C4-C5 80°; C3-C4-C5-C6 63°; C3-N8-C9-S10 -86°; N8-C9-S10-H25 -56°, 5.6

## CO/C(CC(C)C)=N\C[N+](=O)[O-]

- 1: C1-O2-C3-C4 8°; O2-C3-C4-C5 -169°; C3-C4-C5-C6 70°; C3-N8-C9-N10 69°; N8-C9-N10-O11 -174°, 0.0
- 2: C1-O2-C3-C4 9°; O2-C3-C4-C5 169°; C3-C4-C5-C6 167°; C3-N8-C9-N10 69°; N8-C9-N10-O11 2°, 0.7
- 3: C1-O2-C3-C4 -2°; O2-C3-C4-C5 173°; C3-C4-C5-C6 167°; C3-N8-C9-N10 -178°; N8-C9-N10-O11 88°, 3.5
- 4: C1-O2-C3-C4 17°; O2-C3-C4-C5 101°; C3-C4-C5-C6 -62°; C3-N8-C9-N10 68°; N8-C9-N10-O11 -177°, 4.5
- 5: C1-O2-C3-C4 18°; O2-C3-C4-C5 76°; C3-C4-C5-C6 67°; C3-N8-C9-N10 179°; N8-C9-N10-O11 83°, 5.5